# Reaction thermochemistry (computed, isolated molecules, 298.15 K, machine-learned potential, ±0.6 kcal/mol)

{"reaction": "CC1CCC(N)C(S)O1 + ClCl (chlorine) ⇌ CC1CCC(N)(Cl)C(S)O1 + Cl (hydrogen chloride)", "type": "chlorination of a saturated carbon", "heat_of_reaction_kcal_per_mol": -34.4, "delta_g_kcal_per_mol": -33.4, "log10_k": 24.5}
{"reaction": "CC1CCC(N)C(S)O1 + ClCl (chlorine) ⇌ CC1(Cl)CCC(N)C(S)O1 + Cl (hydrogen chloride)", "type": "chlorination of a saturated carbon", "heat_of_reaction_kcal_per_mol": -32.9, "delta_g_kcal_per_mol": -31.9, "log10_k": 23.3}
{"reaction": "CSCC=NCC(C)=O + ClCl (chlorine) ⇌ CSCC=NCC(=O)CCl + Cl (hydrogen chloride)", "type": "chlorination of a saturated carbon", "heat_of_reaction_kcal_per_mol": -24.9, "delta_g_kcal_per_mol": -23.8, "log10_k": 17.5}
{"reaction": "CSCC=NCC(C)=O + ClCl (chlorine) ⇌ CSC(Cl)C=NCC(C)=O + Cl (hydrogen chloride)", "type": "chlorination of a saturated carbon", "heat_of_reaction_kcal_per_mol": -26.1, "delta_g_kcal_per_mol": -25.7, "log10_k": 18.9}
{"reaction": "CSCC=NCC(C)=O + CO (methanol) ⇌ COC(C)(O)CN=CCSC", "type": "addition of methanol to the carbonyl group", "heat_of_reaction_kcal_per_mol": -9.8, "delta_g_kcal_per_mol": 4.0, "log10_k": -2.9}
{"reaction": "CSCC=NCC(C)=O + [H][H] (hydrogen) ⇌ CSCCNCC(C)=O", "type": "hydrogenation of the C=N bond", "heat_of_reaction_kcal_per_mol": -21.8, "delta_g_kcal_per_mol": -12.7, "log10_k": 9.3}
{"reaction": "C#CCC(=O)N=[N+]=[N-] + C#C (acetylene) ⇌ C#CCC(=O)n1ccnn1", "type": "addition of acetylene to the azide", "heat_of_reaction_kcal_per_mol": -60.1, "delta_g_kcal_per_mol": -47.4, "log10_k": 34.8}
{"reaction": "C#CCC(=O)N=[N+]=[N-] + ClCl (chlorine) ⇌ C#CC(Cl)C(=O)N=[N+]=[N-] + Cl (hydrogen chloride)", "type": "chlorination of a saturated carbon", "heat_of_reaction_kcal_per_mol": -22.0, "delta_g_kcal_per_mol": -21.6, "log10_k": 15.8}
{"reaction": "C#CCC(=O)N=[N+]=[N-] + C (methane) ⇌ C#C (acetylene) + CCC(=O)N=[N+]=[N-]", "type": "exchange of groups with methane", "heat_of_reaction_kcal_per_mol": 3.1, "delta_g_kcal_per_mol": 3.0, "log10_k": -2.2}
{"reaction": "C#CCC(=O)N=[N+]=[N-] + [H][H] (hydrogen) ⇌ C#CCC(N)=O + N#N (nitrogen)", "type": "reduction of the azide with hydrogen", "heat_of_reaction_kcal_per_mol": -86.2, "delta_g_kcal_per_mol": -88.2, "log10_k": 64.6}
{"reaction": "C=COCCN + Br (hydrogen bromide) ⇌ CC(Br)OCCN", "type": "addition of hydrogen bromide to the C=C bond", "heat_of_reaction_kcal_per_mol": -19.0, "delta_g_kcal_per_mol": -8.6, "log10_k": 6.3}
{"reaction": "C=COCCN + Cl (hydrogen chloride) ⇌ CC(Cl)OCCN", "type": "addition of hydrogen chloride to the C=C bond", "heat_of_reaction_kcal_per_mol": -17.3, "delta_g_kcal_per_mol": -7.0, "log10_k": 5.1}
{"reaction": "C=COCCN + C (methane) ⇌ C=COCC + CN (methylamine)", "type": "exchange of groups with methane", "heat_of_reaction_kcal_per_mol": 4.8, "delta_g_kcal_per_mol": 2.8, "log10_k": -2.1}
{"reaction": "C=COCCN + C=CC=C (1,3-butadiene) ⇌ NCCOC1CC=CCC1", "type": "Diels-Alder reaction with 1,3-butadiene", "heat_of_reaction_kcal_per_mol": -37.1, "delta_g_kcal_per_mol": -22.7, "log10_k": 16.7}